Acidities of CC(=O)OC(C)N(C)C (calculated, gas phase, 298.15 K, ±0.5 kcal/mol)

ion formed: atom, deprotonation enthalpy (kcal/mol)
- [CH2-]C(=O)OC(C)N(C)C: C, 369.6